**Computed enthalpies of homolysis (isolated molecules, 298.15 K, ±0.5 kcal/mol)**

C=C(C)CCOC(C)=O:

bond	radicals formed	enthalpy of homolysis (kcal/mol)
C-C	[CH2]C(=C)C + [CH2]OC(C)=O	76.9
C-H	C=C(C)[CH]COC(C)=O + [H]	88.5
C-H	[CH2]C(=C)CCOC(C)=O + [H]	88.9
C-O	[CH2]CC(=C)C + CC([O])=O	89.8
C-C	C=C(C)CCO[C]=O + [CH3]	94.5
C-H	C=C(C)C[CH]OC(C)=O + [H]	98.7
C-H	[CH2]C(=O)OCCC(=C)C + [H]	98.7
C-C	C=[C]C + [CH2]COC(C)=O	99.9
C-C	C=[C]CCOC(C)=O + [CH3]	100.2
C-O	C=C(C)CC[O] + C[C]=O	100.7
C-H	[CH]=C(C)CCOC(C)=O + [H]	112.2

CC(=O)OCCBr:

bond	radicals formed	enthalpy of homolysis (kcal/mol)
C-Br	[CH2]COC(C)=O + [Br]	71.1
C-O	CC([O])=O + [CH2]CBr	86.0
C-C	[CH2]OC(C)=O + [CH2]Br	88.8
C-H	CC(=O)O[CH]CBr + [H]	94.5
C-C	[CH3] + O=[C]OCCBr	95.0
C-H	[CH2]C(=O)OCCBr + [H]	98.5
C-H	CC(=O)OC[CH]Br + [H]	98.9
C-O	C[C]=O + [O]CCBr	99.6

CC(=O)OCCC(F)(F)F:

bond	radicals formed	enthalpy of homolysis (kcal/mol)
C-O	CC([O])=O + [CH2]CC(F)(F)F	88.4
C-C	[CH2]OC(C)=O + [CH2]C(F)(F)F	91.6
C-C	[CH3] + O=[C]OCCC(F)(F)F	95.5
C-H	CC(=O)O[CH]CC(F)(F)F + [H]	98.1
C-H	[CH2]C(=O)OCCC(F)(F)F + [H]	98.7
C-O	C[C]=O + [O]CCC(F)(F)F	100.0
C-C	[CH2]COC(C)=O + F[C](F)F	101.1
C-H	CC(=O)OC[CH]C(F)(F)F + [H]	103.2
C-F	CC(=O)OCC[C](F)F + [F]	127.1